**Effects of one substituent, computed (isolated molecules, 298.15 K, ±0.5 kcal/mol)**

**Bond dissociation enthalpy**

substituent: molecule; product; bond dissociation enthalpy (kcal/mol)
2-thienyl: ClPCc1cccs1; [PH]Cl + [CH2]c1cccs1; 56.3
methoxycarbonyl: COC(=O)CPCl; [CH2]C(=O)OC + [PH]Cl; 66.7
trifluoromethoxy: FC(F)(F)OCPCl; [CH2]OC(F)(F)F + [PH]Cl; 66.9
nitro: O=[N+]([O-])CPCl; [CH2][N+](=O)[O-] + [PH]Cl; 67.6
bromo: ClPCBr; [PH]Cl + [CH2]Br; 69.1

**Proton affinity**

substituent: molecule; product; proton affinity (kcal/mol)
cyano: CCCOC(=S)CC#N; CCCOC(=[SH+])CC#N; 197.2
trifluoromethyl: CCCOC(=S)CC(F)(F)F; CCCOC(=[SH+])CC(F)(F)F; 199.0
trifluoromethoxy: CCCOC(=S)COC(F)(F)F; CCCOC(=[SH+])COC(F)(F)F; 200.9
acetamido: CCCOC(=S)CNC(C)=O; CCCOC(=[SH+])CNC(C)=O; 203.3
4-methylphenyl: CCCOC(=S)Cc1ccc(C)cc1; CCCOC(=[SH+])Cc1ccc(C)cc1; 213.4

nitro: O=C(O)c1coc([N+](=O)[O-])n1; O=C(O)c1coc([N+](=O)[O-])[nH+]1; 192.8
fluoro: O=C(O)c1coc(F)n1; O=C(O)c1coc(F)[nH+]1; 199.0
chloro: O=C(O)c1coc(Cl)n1; O=C(O)c1coc(Cl)[nH+]1; 204.1
hydroxymethyl: O=C(O)c1coc(CO)n1; O=C(O)c1coc(CO)[nH+]1; 214.7
acetamido: CC(=O)Nc1nc(C(=O)O)co1; CC(=O)Nc1[nH+]c(C(=O)O)co1; 221.3